Calculated tautomers (gas phase, 298.15 K, ±2 kJ/mol):

tautomer A	tautomer B	ΔH (A to B) (kJ/mol)	ΔG (A to B) (kJ/mol)	B at equilibrium (%)
CS(=O)(=O)C1CCC([N+](=O)[O-])CC1	CS(=O)(=O)C1CCC(=[N+]([O-])O)CC1	50.7	50.7	<1
CSC1CCC(C(C)=O)CC1	C=C(O)C1CCC(SC)CC1	46.9	49.5	<1
CSC1CCC(C(C)=O)CC1	CSC1CCC(=C(C)O)CC1	47.8	48.3	<1
NC(=O)C1CCC(C(N)=O)CC1	N=C(O)C1CCC(C(=N)O)CC1	97.8	104.1	<1
NC(=O)C1CCC(C(N)=O)CC1	NC(=O)C1CCC(=C(N)O)CC1	102.4	104.7	<1
NC(=O)C1CCC(C(N)=O)CC1	N=C(O)C1CCC(=C(N)O)CC1	150.1	154.5	<1
NC(=O)C1CCC(C(N)=O)CC1	N=C(O)C1CCC(C(N)=O)CC1	49.1	50.3	<1